## Enthalpies of isomers of C8H7ClN2S, calculated (gas phase, 298.15 K, from a machine-learned potential, ±0.02 eV)

isomer	ΔH relative to the lowest isomer listed (eV)
CSc1nc2ccc(Cl)cc2[nH]1	0.000
CSc1ccc2nc(Cl)[nH]c2c1	0.204
ClCc1cc(-c2cccs2)n[nH]1	0.951